Computed conformers of O=C(OCc1ccncc1)OCC(F)F (isolated molecules, atoms numbered as in the SMILES, hydrogens last, ±0.004 eV)

conformer  shape                                                                                         ΔE (eV)
1          O1-C2-O3-C4 5°; C2-O3-C4-C5 82°; O3-C4-C5-C6 -101°; O1-C2-O11-C12 2°; C2-O11-C12-C13 -80°     0.000
2          O1-C2-O3-C4 3°; C2-O3-C4-C5 83°; O3-C4-C5-C6 77°; O1-C2-O11-C12 -1°; C2-O11-C12-C13 79°       0.000
3          O1-C2-O3-C4 3°; C2-O3-C4-C5 84°; O3-C4-C5-C6 -98°; O1-C2-O11-C12 1°; C2-O11-C12-C13 179°      0.018
4          O1-C2-O3-C4 -1°; C2-O3-C4-C5 -174°; O3-C4-C5-C6 -157°; O1-C2-O11-C12 -2°; C2-O11-C12-C13 79°  0.019
5          O1-C2-O3-C4 1°; C2-O3-C4-C5 179°; O3-C4-C5-C6 164°; O1-C2-O11-C12 0°; C2-O11-C12-C13 -178°    0.036